**Geometry and vibrations, calculated (gas phase, Å, at the energy minimum)**

**C=C[C@H]1CCC[C@H](NC(C)=O)O1, C9H15NO2**

Vibrational wavenumbers, cm⁻¹: 12, 45, 64, 74, 100, 170, 193, 262, 300, 332, 377, 393, 437, 474, 503, 506, 561, 580, 615, 660, 727, 825, 873, 887, 910, 941, 955, 966, 990, 1015, 1032, 1058, 1059, 1069, 1094, 1127, 1157, 1186, 1207, 1241, 1271, 1292, 1316, 1336, 1359, 1371, 1375, 1397, 1400, 1403, 1417, 1454, 1480, 1483, 1494, 1496, 1506, 1546, 1690, 1765, 3025, 3044, 3047, 3057, 3058, 3062, 3090, 3094, 3100, 3138, 3150, 3156, 3159, 3240, 3634
Zero-point energy: 6.378 eV
Entropy at 298.15 K (vibrations below 60 cm^-1 counted as 60): 464.0 J/(mol K)
Rotational constants (GHz): 1.675, 0.581, 0.497

27
C=C[C@H]1CCC[C@H](NC(C)=O)O1 C9H15NO2
H 3.333 -0.317 0.413
H 2.068 2.892 2.067
N -1.767 -0.573 -0.608
C 2.368 -0.615 0.004
H 3.005 1.327 1.802
H 2.017 -2.265 1.354
H -3.903 0.800 -2.314
H -3.977 -0.898 -1.815
H 1.429 -0.719 1.942
H 0.200 -2.351 -0.326
C -3.934 0.129 -1.458
H 2.567 -1.288 -0.831
C -2.727 0.405 -0.597
H -4.829 0.355 -0.886
C 1.527 -1.340 1.050
O 0.348 0.211 -1.044
C -0.480 -0.351 -0.031
C 0.135 -1.632 0.496
O -2.628 1.414 0.071
H 2.153 0.955 -1.445
C 1.490 1.766 0.391
C 2.226 2.002 1.475
H -0.513 -2.054 1.265
H -1.840 -1.295 -1.303
C 1.634 0.600 -0.553
H -0.616 0.374 0.775
H 0.714 2.468 0.105

**C=C[C@H]1CCC[C@H](SC)O1, C8H14OS**

Vibrational wavenumbers, cm⁻¹: 57, 71, 130, 133, 155, 181, 222, 268, 336, 346, 414, 458, 495, 558, 616, 661, 736, 750, 840, 873, 907, 916, 945, 954, 981, 988, 1016, 1029, 1048, 1071, 1099, 1136, 1148, 1189, 1232, 1282, 1297, 1319, 1332, 1355, 1371, 1377, 1388, 1394, 1396, 1453, 1472, 1478, 1487, 1492, 1502, 1697, 2983, 3035, 3040, 3042, 3047, 3079, 3085, 3092, 3100, 3137, 3152, 3153, 3165, 3255
Zero-point energy: 5.667 eV
Entropy at 298.15 K (vibrations below 60 cm^-1 counted as 60): 429.6 J/(mol K)
Rotational constants (GHz): 1.493, 0.977, 0.688

24
C=C[C@H]1CCC[C@H](SC)O1 C8H14OS
C 0.347 3.056 0.221
H 0.969 2.479 -1.695
O -0.136 0.409 0.691
C 0.813 -1.829 0.714
C -3.042 -0.388 0.433
H 0.531 4.106 0.049
H 2.368 -2.137 -0.750
C -0.414 -0.954 0.928
C 1.677 -0.088 -0.839
S -1.799 -1.588 -0.075
H 1.535 -1.569 1.491
H 2.047 0.129 -1.843
C 0.384 0.685 -0.604
H 2.423 0.267 -0.124
H -3.966 -0.649 -0.076
C 0.586 2.159 -0.733
H 0.542 -2.877 0.848
H -0.035 2.755 1.185
H -0.352 0.359 -1.351
H -3.199 -0.433 1.509
H -0.738 -0.988 1.968
H 0.762 -1.940 -1.438
C 1.435 -1.581 -0.656
H -2.739 0.616 0.147

**C=C[C@H]1CCC[C@H]([N+](=O)[O-])O1, C7H11NO3**

Vibrational wavenumbers, cm⁻¹: 38, 69, 122, 148, 192, 255, 309, 346, 371, 415, 457, 506, 556, 594, 651, 666, 793, 822, 867, 887, 917, 926, 948, 967, 1015, 1031, 1063, 1076, 1124, 1143, 1180, 1217, 1261, 1293, 1318, 1330, 1342, 1373, 1375, 1389, 1401, 1402, 1408, 1456, 1481, 1492, 1506, 1616, 1700, 3033, 3037, 3046, 3061, 3096, 3101, 3121, 3132, 3156, 3169, 3260
Zero-point energy: 4.961 eV
Entropy at 298.15 K (vibrations below 60 cm^-1 counted as 60): 414.6 J/(mol K)
Rotational constants (GHz): 1.862, 0.861, 0.707

22
C=C[C@H]1CCC[C@H]([N+](=O)[O-])O1 C7H11NO3
H 1.304 0.360 2.004
H 0.358 2.040 -1.205
H 1.274 -2.403 -1.582
C 0.348 -0.790 0.479
O -3.242 1.032 -0.825
C -0.995 0.429 -1.091
O -2.605 -0.773 0.194
H -1.266 2.512 -0.706
H 0.409 2.585 1.202
H -0.887 1.446 1.522
H -1.183 0.461 -2.162
C 1.336 -1.909 0.462
C -0.031 1.645 0.872
C 1.702 -2.603 -0.612
H 1.856 0.727 0.370
O -0.177 -0.645 -0.850
N -2.408 0.197 -0.513
H 1.770 -2.133 1.430
H 2.434 -3.393 -0.530
C -0.488 1.764 -0.573
H -0.481 -1.057 1.139
C 0.974 0.506 0.975

**C=C[C@H]1CCC[C@@H]([N+](=O)[O-])O1, C7H11NO3**

Vibrational wavenumbers, cm⁻¹: 37, 89, 105, 137, 173, 260, 279, 320, 365, 398, 442, 502, 531, 614, 673, 691, 771, 850, 874, 912, 933, 949, 959, 989, 1013, 1037, 1052, 1078, 1143, 1155, 1186, 1202, 1242, 1291, 1312, 1324, 1336, 1350, 1377, 1385, 1394, 1408, 1420, 1456, 1480, 1490, 1503, 1626, 1698, 2953, 3032, 3042, 3045, 3057, 3096, 3102, 3122, 3156, 3168, 3258
Zero-point energy: 4.949 eV
Entropy at 298.15 K (vibrations below 60 cm^-1 counted as 60): 417.4 J/(mol K)
Rotational constants (GHz): 1.704, 0.862, 0.620

22
C=C[C@H]1CCC[C@@H]([N+](=O)[O-])O1 C7H11NO3
H -0.216 -1.623 2.523
C -0.370 1.413 -1.324
H -2.335 0.892 -0.569
H 1.775 1.505 -1.701
C -1.276 -1.623 2.319
H -2.821 -1.168 0.972
O 0.450 -0.676 0.452
N 2.707 -0.414 -0.061
O 2.910 -0.482 1.133
C 1.293 -0.239 -0.556
C 1.085 1.222 -0.908
H -0.549 0.891 -2.268
C -1.755 -1.163 1.167
C -0.921 -0.592 0.067
O 3.559 -0.427 -0.939
C -1.293 0.852 -0.249
H -1.943 -2.010 3.075
H 1.235 -0.877 -1.443
H -1.203 1.434 0.670
H -1.063 -1.197 -0.842
H -0.574 2.468 -1.498
H 1.306 1.817 -0.020

**C=C[C@H]1CCCCO1, C7H12O**

Vibrational wavenumbers, cm⁻¹: 89, 154, 230, 250, 323, 383, 442, 455, 535, 594, 659, 824, 856, 872, 920, 946, 955, 964, 1015, 1026, 1059, 1075, 1130, 1146, 1156, 1205, 1245, 1291, 1305, 1316, 1334, 1368, 1380, 1389, 1396, 1417, 1452, 1478, 1487, 1498, 1511, 1696, 2935, 2978, 3023, 3036, 3039, 3082, 3087, 3092, 3107, 3152, 3166, 3257
Zero-point energy: 4.884 eV
Entropy at 298.15 K (vibrations below 60 cm^-1 counted as 60): 356.6 J/(mol K)
Rotational constants (GHz): 4.111, 1.530, 1.219

20
C=C[C@H]1CCCCO1 C7H12O
H 1.065 0.991 -1.677
C 1.358 -0.277 1.520
H -3.031 0.404 0.073
O -0.881 -0.503 0.610
H -0.310 -1.416 2.308
H 2.268 -0.718 -0.376
C 1.877 0.156 0.153
H 2.124 -0.817 2.078
C -0.453 -0.181 -0.700
H -0.135 -1.110 -1.201
C -2.804 0.645 -0.955
H 0.414 -2.090 0.838
H 1.078 0.602 2.105
C 0.742 0.768 -0.659
H -3.581 1.084 -1.563
C 0.135 -1.159 1.349
H 2.702 0.861 0.256
H -1.381 0.651 -2.495
H 0.411 1.704 -0.202
C -1.598 0.405 -1.462

**CC(=O)[C@H]1CCC[C@H](C(F)(F)F)O1, C8H11F3O2**

Vibrational wavenumbers, cm⁻¹: 15, 50, 81, 123, 164, 169, 216, 243, 280, 295, 331, 379, 438, 465, 498, 529, 557, 581, 598, 601, 749, 790, 828, 870, 882, 921, 937, 988, 1009, 1051, 1080, 1098, 1104, 1164, 1174, 1197, 1227, 1243, 1268, 1288, 1317, 1334, 1366, 1372, 1381, 1394, 1396, 1404, 1432, 1467, 1476, 1484, 1493, 1510, 1775, 3029, 3045, 3053, 3054, 3060, 3084, 3102, 3112, 3119, 3126, 3171
Zero-point energy: 5.148 eV
Entropy at 298.15 K (vibrations below 60 cm^-1 counted as 60): 459.1 J/(mol K)
Rotational constants (GHz): 1.327, 0.554, 0.475

24
CC(=O)[C@H]1CCC[C@H](C(F)(F)F)O1 C8H11F3O2
F 0.538 0.224 -3.540
C -0.202 -0.040 -2.455
C -1.164 -2.187 1.883
H -1.507 0.530 0.040
C -1.400 -0.712 1.747
H 1.682 2.494 0.395
H 0.974 0.585 1.803
C -0.716 0.037 0.613
H 1.306 -1.218 -1.648
F -1.009 -1.056 -2.756
H 0.213 2.368 -0.557
F -0.978 1.031 -2.239
C 1.629 0.764 -0.878
C 0.940 1.792 0.015
H -1.500 -2.697 0.981
H -0.328 1.777 1.784
H 2.044 1.224 -1.774
C 0.239 1.084 1.165
H -0.096 -2.387 1.971
H -1.696 -2.555 2.754
C 0.708 -0.384 -1.280
O -0.033 -0.913 -0.204
H 2.460 0.320 -0.327
O -2.104 -0.084 2.507